Computed conformers (isolated molecules, atoms numbered as in the SMILES, hydrogens last, machine-learned potential, ±0.1 kcal/mol)

**O=S(=O)(Nc1ncon1)[C@]1(C(F)F)C[C@@H]2CNS[C@H]2CS1**

conformer: shape | relative energy (kcal/mol)
1: O1-S2-N4-C5 136°; S2-N4-C5-N6 55°; O1-S2-C10-C11 -59°; S2-C10-C11-F12 175°; S2 on C10 equatorial; C11 on C10 axial; C16 on C15 equatorial; S18 on C19 equatorial | 0.00
2: O1-S2-N4-C5 -11°; S2-N4-C5-N6 -51°; O1-S2-C10-C11 38°; S2-C10-C11-F12 -78°; S2 on C10 equatorial; C11 on C10 axial; C16 on C15 equatorial; S18 on C19 equatorial | 0.13
3: O1-S2-N4-C5 170°; S2-N4-C5-N6 -170°; O1-S2-C10-C11 -41°; S2-C10-C11-F12 -65°; S2 on C10 equatorial; C11 on C10 axial; C16 on C15 equatorial; S18 on C19 equatorial | 1.43
4: O1-S2-N4-C5 -12°; S2-N4-C5-N6 -50°; O1-S2-C10-C11 36°; S2-C10-C11-F12 -79°; S2 on C10 equatorial; C11 on C10 axial; C16 on C15 equatorial; S18 on C19 equatorial | 1.50
5: O1-S2-N4-C5 146°; S2-N4-C5-N6 37°; O1-S2-C10-C11 168°; S2-C10-C11-F12 163°; S2 on C10 equatorial; C11 on C10 axial; C16 on C15 equatorial; S18 on C19 equatorial | 1.73

**C[Si](C)(C)COC(=S)Cc1ccccc1**

1: C1-Si2-C5-O6 56°; Si2-C5-O6-C7 -99°; C5-O6-C7-S8 -7°; O6-C7-C9-C10 -78°; C7-C9-C10-C11 -86° | 0.00
2: C1-Si2-C5-O6 -61°; Si2-C5-O6-C7 -171°; C5-O6-C7-S8 -4°; O6-C7-C9-C10 -70°; C7-C9-C10-C11 99° | 0.99
3: C1-Si2-C5-O6 -178°; Si2-C5-O6-C7 -176°; C5-O6-C7-S8 -3°; O6-C7-C9-C10 -76°; C7-C9-C10-C11 -87° | 1.07

**C[Si](C)(C)[C@H]1CCC(=O)N1**

1: C1-Si2-C5-C6 -58° | 0.00
2: C1-Si2-C5-C6 70° | 0.57

**C[C@H](c1c[nH]nn1)[C@]12CCCC[C@@H]1OCN2**

1: C1-C2-C3-C4 128°; C1-C2-C8-C9 -56°; C2 on C8 axial; N16 on C8 equatorial; O14 on C13 equatorial | 0.00
2: C1-C2-C3-C4 -45°; C1-C2-C8-C9 -60°; C2 on C8 axial; N16 on C8 equatorial; O14 on C13 equatorial | 0.81
3: C1-C2-C3-C4 149°; C1-C2-C8-C9 -54°; C2 on C8 axial; N16 on C8 equatorial; O14 on C13 equatorial | 2.23
4: C1-C2-C3-C4 -45°; C1-C2-C8-C9 -63°; C2 on C8 axial; N16 on C8 equatorial; O14 on C13 equatorial | 2.63
5: C1-C2-C3-C4 149°; C1-C2-C8-C9 84°; C2 on C8 axial; N16 on C8 equatorial; O14 on C13 equatorial | 4.05

**C[C@H](c1c[nH]nn1)[C@@]12CCCC[C@@H]1OCN2**

1: C1-C2-C3-C4 128°; C1-C2-C8-C9 53°; C2 on C8 equatorial; N16 on C8 axial; O14 on C13 equatorial | 0.00
2: C1-C2-C3-C4 -59°; C1-C2-C8-C9 179°; C2 on C8 equatorial; N16 on C8 axial; O14 on C13 equatorial | 1.49
3: C1-C2-C3-C4 118°; C1-C2-C8-C9 -178°; C2 on C8 equatorial; N16 on C8 axial; O14 on C13 equatorial; hydrogen bond N16-H···N7 2.20 Å | 1.99
4: C1-C2-C3-C4 -28°; C1-C2-C8-C9 -76°; C2 on C8 equatorial; N16 on C8 axial; O14 on C13 equatorial; hydrogen bond N16-H···N7 2.28 Å | 2.48

**O=COC(=O)[C@H]1CCO[C@H](N[C@H](Cl)c2ccccc2)N1**

1: O1-C2-O3-C4 177°; C2-O3-C4-O5 -3°; O3-C4-C6-C7 56°; O9-C10-N11-C12 -61°; C10-N11-C12-Cl13 -108°; C4 on C6 axial; N11 on C10 equatorial | 0.00
2: O1-C2-O3-C4 174°; C2-O3-C4-O5 -14°; O3-C4-C6-C7 -151°; O9-C10-N11-C12 84°; C10-N11-C12-Cl13 64° | 1.60
3: O1-C2-O3-C4 -178°; C2-O3-C4-O5 4°; O3-C4-C6-C7 45°; O9-C10-N11-C12 127°; C10-N11-C12-Cl13 60° | 1.84
4: O1-C2-O3-C4 -26°; C2-O3-C4-O5 142°; O3-C4-C6-C7 -153°; O9-C10-N11-C12 -172°; C10-N11-C12-Cl13 -69°; C4 on C6 axial; N11 on C10 equatorial | 2.42
5: O1-C2-O3-C4 -171°; C2-O3-C4-O5 12°; O3-C4-C6-C7 -68°; O9-C10-N11-C12 82°; C10-N11-C12-Cl13 66°; C4 on C6 axial; N11 on C10 equatorial | 3.54